# Isomers, computed (isolated molecules, 298.15 K)

## C13H16O (±0.6 kcal/mol)

isomer: ΔH relative to the lowest isomer listed (kcal/mol)
O=C1CCC(Cc2ccccc2)CC1: 0.0
c1ccc2c(c1)C[C@@H]1CCCO[C@H]1C2: 1.0
C=CCCO/C=C/c1ccc(C)cc1: 38.7
OCC[C@@H]1CCC=C1c1ccccc1: 17.3
C=CCOC/C=C/c1ccc(C)cc1: 42.8
COC/C=C/c1cccc(C2CC2)c1: 49.9
C=CC[C@@H]1CC[C@H]1Oc1ccccc1: 43.8
C=CC/C=C/OCc1ccc(C)cc1: 41.2

## C10H15FO2S2 (±0.7 kcal/mol)

COC(=O)[C@@H]1C[C@@H]2[C@H](SC)CCS[C@@]21F: 0.0
O=S(=O)([C@@H]1CS[C@@H]2CCC[C@H]12)[C@@H]1C[C@H]1F: 19.0

## C8H16N2S (±0.2 kcal/mol)

CS[C@@H]1C[C@@H]2CC[C@@]2(NN)C1: 23.1
CS[C@@H]1C[C@H]2CC[C@]2(NN)C1: 23.1
CS[C@@H]1C[C@H]2CC[C@@]2(NN)C1: 0.0
CS[C@@H]1C[C@@H]2CC[C@]2(NN)C1: 1.3

## C8H12 (±0.18 kcal/mol)

C#C[C@@H]1CC[C@H]1CC: 0.0
C#C[C@@H]1CC[C@@H]1CC: 0.8

## C11H10NP (±0.6 kcal/mol)

C#CCC[P@@H]c1ccc(C#N)cc1: 8.8
CC#CC[P@@H]c1ccc(C#N)cc1: 4.8
CC#C[P@@H]Cc1ccc(C#N)cc1: 0.0

## C7H10F2Si (±0.2 kcal/mol)

FC(F)/C=C/C=C\C=C/[SiH3]: 3.4
FC(F)/C=C/C=C/C=C\[SiH3]: 1.5
FC(F)/C=C/C=C\C=C\[SiH3]: 1.7
FC(F)/C=C/C=C/C=C/[SiH3]: 0.0

## C9H11N3O (±0.6 kcal/mol)

COc1ccc2nc(CN)[nH]c2c1: 5.3
COc1ccc([C@@H](C)N=[N+]=[N-])cc1: 52.5
NCc1ccc2nc(CO)[nH]c2c1: 0.0

## C6H6BrN3O (±0.5 kcal/mol)

C=Cn1cc(Br)c(/C=N/O)n1: 84.3
NC(=O)c1cnc(N)cc1Br: 0.0
CC(=O)Nc1nccc(Br)n1: 4.4
O=C(NBr)Nc1ccncc1: 25.4
CC(=O)Nc1ccc(Br)nn1: 28.6
CC(=O)Nc1cnc(Br)cn1: 11.2